Bond lengths and angles (calculated, gas phase, atoms numbered as in the SMILES, hydrogens last)

COC(=O)N(N)[C@@H]1C[C@@H](B(O)O)O[C@H](N(C)C)[C@@H](C(F)(F)F)CN1:

| bond | length (Å) |
| --- | --- |
| C1-O2 | 1.430 |
| O2-C3 | 1.345 |
| C3=O4 | 1.211 |
| C3-N5 | 1.374 |
| N5-N6 | 1.415 |
| N5-C7 | 1.463 |
| C7-C8 | 1.524 |
| C8-C9 | 1.517 |
| C9-B10 | 1.595 |
| B10-O11 | 1.364 |
| B10-O12 | 1.351 |
| C9-O13 | 1.448 |
| O13-C14 | 1.408 |
| C14-N15 | 1.463 |
| N15-C16 | 1.458 |
| N15-C17 | 1.458 |
| C14-C18 | 1.549 |
| C18-C19 | 1.518 |
| C19-F20 | 1.339 |
| C19-F21 | 1.341 |
| C19-F22 | 1.341 |
| C18-C23 | 1.554 |
| C23-N24 | 1.445 |
| N24-C7 | 1.447 |

| angle | value (degrees) |
| --- | --- |
| C1-O2-C3 | 113.7 |
| O2-C3-O4 | 123.8 |
| O2-C3-N5 | 112.1 |
| O4-C3-N5 | 124.1 |
| C3-N5-N6 | 114.8 |
| C3-N5-C7 | 120.4 |
| N6-N5-C7 | 113.0 |
| N5-C7-C8 | 108.7 |
| N5-C7-N24 | 110.1 |
| C8-C7-N24 | 115.5 |
| C7-C8-C9 | 111.1 |
| C8-C9-B10 | 113.8 |
| C8-C9-O13 | 107.1 |
| B10-C9-O13 | 111.1 |

COC(=O)N(N)[C@@H]1C[C@H](B(O)O)O[C@@H](N(C)C)[C@@H](C(F)(F)F)CN1:

| bond | length (Å) |
| --- | --- |
| C1-O2 | 1.431 |
| O2-C3 | 1.346 |
| C3=O4 | 1.212 |
| C3-N5 | 1.368 |
| N5-N6 | 1.409 |
| N5-C7 | 1.457 |
| C7-C8 | 1.529 |
| C8-C9 | 1.526 |
| C9-B10 | 1.592 |
| B10-O11 | 1.361 |
| B10-O12 | 1.358 |
| C9-O13 | 1.440 |
| O13-C14 | 1.429 |
| C14-N15 | 1.433 |
| N15-C16 | 1.451 |
| N15-C17 | 1.457 |
| C14-C18 | 1.544 |
| C18-C19 | 1.513 |
| C19-F20 | 1.338 |
| C19-F21 | 1.337 |
| C19-F22 | 1.345 |
| C18-C23 | 1.537 |
| C23-N24 | 1.464 |
| N24-C7 | 1.468 |

| angle | value (degrees) |
| --- | --- |
| C1-O2-C3 | 113.6 |
| O2-C3-O4 | 124.0 |
| O2-C3-N5 | 111.5 |
| O4-C3-N5 | 124.5 |
| C3-N5-N6 | 121.1 |
| C3-N5-C7 | 117.3 |
| N6-N5-C7 | 115.9 |
| N5-C7-C8 | 109.5 |
| N5-C7-N24 | 107.2 |
| C8-C7-N24 | 113.6 |
| C7-C8-C9 | 114.6 |
| C8-C9-B10 | 114.1 |
| C8-C9-O13 | 116.5 |
| B10-C9-O13 | 111.6 |

COC(=O)N(N)c1c(C)sc(C(=O)Nc2nc[nH]n2)c1C(F)F:

| bond | length (Å) |
| --- | --- |
| C1-O2 | 1.433 |
| O2-C3 | 1.339 |
| C3=O4 | 1.212 |
| C3-N5 | 1.366 |
| N5-N6 | 1.416 |
| N5-C7 | 1.411 |
| C7:C8 | 1.371 |
| C8-C9 | 1.491 |
| C8:S10 | 1.708 |
| S10:C11 | 1.717 |
| C11-C12 | 1.491 |
| C12=O13 | 1.214 |
| C12-N14 | 1.365 |
| N14-C15 | 1.384 |
| C15:N16 | 1.362 |
| N16:C17 | 1.317 |
| C17:N18 | 1.338 |
| N18:N19 | 1.359 |
| C11:C20 | 1.376 |
| C20-C21 | 1.492 |
| C21-F22 | 1.359 |
| C21-F23 | 1.371 |
| C20:C7 | 1.426 |
| N19:C15 | 1.320 |

| angle | value (degrees) |
| --- | --- |
| C1-O2-C3 | 113.7 |
| O2-C3-O4 | 125.0 |
| O2-C3-N5 | 111.7 |
| O4-C3-N5 | 123.3 |
| C3-N5-N6 | 117.8 |
| C3-N5-C7 | 125.4 |
| N6-N5-C7 | 116.5 |
| N5-C7-C8 | 123.1 |
| N5-C7-C20 | 123.3 |
| C8-C7-C20 | 113.6 |
| C7-C8-C9 | 127.6 |
| C7-C8-S10 | 110.6 |
| C9-C8-S10 | 121.8 |
| C8-S10-C11 | 92.9 |

COC(=O)N(N)c1ccccc1:

| bond | length (Å) |
| --- | --- |
| C1-O2 | 1.431 |
| O2-C3 | 1.340 |
| C3=O4 | 1.212 |
| C3-N5 | 1.369 |
| N5-N6 | 1.411 |
| N5-C7 | 1.423 |
| C7:C8 | 1.392 |
| C8:C9 | 1.390 |
| C9:C10 | 1.390 |
| C10:C11 | 1.391 |
| C11:C12 | 1.389 |
| C12:C7 | 1.393 |

| angle | value (degrees) |
| --- | --- |
| C1-O2-C3 | 113.6 |
| O2-C3-O4 | 124.3 |
| O2-C3-N5 | 112.7 |
| O4-C3-N5 | 123.1 |
| C3-N5-N6 | 116.2 |
| C3-N5-C7 | 125.9 |
| N6-N5-C7 | 116.1 |
| N5-C7-C8 | 120.8 |
| N5-C7-C12 | 119.2 |
| C8-C7-C12 | 120.0 |
| C7-C8-C9 | 119.7 |
| C8-C9-C10 | 120.5 |
| C9-C10-C11 | 119.4 |
| C10-C11-C12 | 120.5 |

COC(=O)N(N)c1ccnnn1:

| bond | length (Å) |
| --- | --- |
| C1-O2 | 1.434 |
| O2-C3 | 1.328 |
| C3=O4 | 1.209 |
| C3-N5 | 1.389 |
| N5-N6 | 1.407 |
| N5-C7 | 1.397 |
| C7:C8 | 1.396 |
| C8:C9 | 1.374 |
| C9:N10 | 1.342 |
| N10:N11 | 1.312 |
| N11:N12 | 1.324 |
| N12:C7 | 1.338 |

| angle | value (degrees) |
| --- | --- |
| C1-O2-C3 | 113.4 |
| O2-C3-O4 | 124.5 |
| O2-C3-N5 | 111.7 |
| O4-C3-N5 | 123.8 |
| C3-N5-N6 | 117.9 |
| C3-N5-C7 | 123.0 |
| N6-N5-C7 | 119.1 |
| N5-C7-C8 | 125.9 |
| N5-C7-N12 | 113.3 |
| C8-C7-N12 | 120.7 |
| C7-C8-C9 | 114.4 |
| C8-C9-N10 | 123.7 |
| C9-N10-N11 | 118.5 |
| N10-N11-N12 | 121.7 |

COC(=O)N(N)c1ccsc1:

| bond | length (Å) |
| --- | --- |
| C1-O2 | 1.431 |
| O2-C3 | 1.351 |
| C3=O4 | 1.208 |
| C3-N5 | 1.368 |
| N5-N6 | 1.407 |
| N5-C7 | 1.412 |
| C7:C8 | 1.427 |
| C8:C9 | 1.364 |
| C9:S10 | 1.706 |
| S10:C11 | 1.711 |
| C11:C7 | 1.372 |

| angle | value (degrees) |
| --- | --- |
| C1-O2-C3 | 113.3 |
| O2-C3-O4 | 123.8 |
| O2-C3-N5 | 110.6 |
| O4-C3-N5 | 125.6 |
| C3-N5-N6 | 121.0 |
| C3-N5-C7 | 122.7 |
| N6-N5-C7 | 116.3 |
| N5-C7-C8 | 121.0 |
| N5-C7-C11 | 126.3 |
| C8-C7-C11 | 112.7 |
| C7-C8-C9 | 111.9 |
| C8-C9-S10 | 112.0 |
| C9-S10-C11 | 92.4 |
| S10-C11-C7 | 111.0 |